Bonds broken and formed, calculated (gas phase, 298.15 K, bond dissociation enthalpies in kJ/mol, from a machine-learned potential, ±2 kJ/mol)

CC(=O)NCCC(C)F + chlorine, ClCl -> hydrogen chloride, Cl + CC(=O)NCCC(F)CCl: ΔH -113.0 kJ/mol
  broken: H-C in CC(=O)NCCC(C)F 431.5, Cl-Cl in chlorine, ClCl 242.0
  formed: H-Cl in hydrogen chloride, Cl 431.1, C-Cl in CC(=O)NCCC(F)CCl 355.4

CC(=O)NCCC(C)N + methane, C -> methylamine, CN + CCCCNC(C)=O: ΔH 42.4 kJ/mol
  broken: N-C in CC(=O)NCCC(C)N 369.8, C-H in methane, C 438.0
  formed: N-C in methylamine, CN 352.4, C-H in CCCCNC(C)=O 413.0

CC(=O)NCCC(C)N(C)C + hydrogen bromide, Br -> CC(=O)NCCC(Br)N(C)C + methane, C: ΔH -26.4 kJ/mol
  broken: C-C in CC(=O)NCCC(C)N(C)C 341.0, Br-H in hydrogen bromide, Br 364.7
  formed: C-Br in CC(=O)NCCC(Br)N(C)C 294.1, C-H in methane, C 438.0

CC(=O)NCCC(C)O + chloromethane, CCl -> methane, C + CC(O)CCNC(=O)CCl: ΔH 1.1 kJ/mol
  broken: H-C in CC(=O)NCCC(C)O 412.4, C-Cl in chloromethane, CCl 349.7
  formed: H-C in methane, C 438.0, C-Cl in CC(O)CCNC(=O)CCl 323.0

CC(=O)OC(C)CCC(F)(F)F + hydrogen chloride, Cl -> CC(=O)OC(C)CC(Cl)C(F)(F)F + hydrogen, [H][H]: ΔH 84.4 kJ/mol
  broken: C-H in CC(=O)OC(C)CCC(F)(F)F 428.7, Cl-H in hydrogen chloride, Cl 431.1
  formed: C-Cl in CC(=O)OC(C)CC(Cl)C(F)(F)F 340.0, H-H in hydrogen, [H][H] 435.4